# Computed reaction enthalpies from bond strengths (isolated molecules, 298.15 K, bond dissociation enthalpies in kJ/mol, from a machine-learned potential, ±2 kJ/mol)

FC(F)(F)c1cscn1 + Cl -> FC(F)(Cl)c1cscn1 + F; broken C-F in FC(F)(F)c1cscn1 504.5, Cl-H in Cl 431.1; formed C-Cl in FC(F)(Cl)c1cscn1 333.4, F-H in F 570.3; ΔH 935.6 - 903.7 = 31.9 kJ/mol